Electron affinities of radicals (calculated, isolated molecules, 298.15 K, ±2 kJ/mol)

| radical | anion | electron affinity (kJ/mol) |
| --- | --- | --- |
| O=C([CH]c1ccccc1)C=CCBr | O=C(C=CCBr)[CH-]c1ccccc1 | 242.5 |
| CN(CC(C)(C)C)C(=O)[CH]C(F)(F)F | CN(CC(C)(C)C)C(=O)[CH-]C(F)(F)F | 248.3 |
| [O]N=CCOC(F)(F)F | [O-]N=CCOC(F)(F)F | 208.9 |